## Computed enthalpies of isomers (isolated molecules, 298.15 K, ±0.3 kcal/mol)

### C13H15ClO2

isomer                       ΔH relative to the lowest isomer listed (kcal/mol)
C=C(CO/C=C\CCl)c1ccc(OC)cc1  0.0
C=C(CO/C=C/CCl)c1ccc(OC)cc1  0.7

### C14H15N3

isomer                      ΔH relative to the lowest isomer listed (kcal/mol)
CN(C/N=C\c1ccccc1)c1ccccn1  6.0
CN(C/N=C/c1ccccc1)c1ccccn1  0.0